Computed conformers of NC[C@]1(N)CCOCO1 (isolated molecules, atoms numbered as in the SMILES, hydrogens last, ±0.4 kJ/mol)

conformer: shape | energy above the lowest (kJ/mol)
1: H10-N1-C2-C3 173°; N1-C2-C3-N4 -53°; C2-C3-N4-H14 36°; C2 on C3 equatorial; N4 on C3 axial | 0.0
2: H10-N1-C2-C3 -180°; N1-C2-C3-N4 64°; C2-C3-N4-H14 -169°; C2 on C3 equatorial; N4 on C3 axial | 3.7
3: H10-N1-C2-C3 68°; N1-C2-C3-N4 -56°; C2-C3-N4-H14 68°; C2 on C3 equatorial; N4 on C3 axial | 4.0
4: H10-N1-C2-C3 72°; N1-C2-C3-N4 -60°; C2-C3-N4-H14 178°; C2 on C3 axial; N4 on C3 equatorial | 5.8
5: H10-N1-C2-C3 -52°; N1-C2-C3-N4 -57°; C2-C3-N4-H14 53°; C2 on C3 equatorial; N4 on C3 axial | 6.4